A relaxed molecule: calculated positions (Å); atoms in the order of the SMILES, hydrogens last

# O=N[C@H](C[SiH3])c1ccc(F)cc1

Double bond: O1=N2
Aromatic bonds: C6:C7, C6:C12, C7:C8, C8:C9, C9:C11, C11:C12

Angles: O1–N2–C3 113°, N2–C3–C4 106°, N2–C3–C6 108°, C4–C3–C6 114°, C3–C4–Si5 113°, C3–C6–C7 120°, C3–C6–C12 121°, C7–C6–C12 119°, C6–C7–C8 121°, C7–C8–C9 118°, C8–C9–F10 119°, C8–C9–C11 122°, F10–C9–C11 119°, C9–C11–C12 119°, C6–C12–C11 121°

C3 [C@H]: H13, C4, C6 anticlockwise seen from N2

atom x y z
O1 0.310 2.798 2.251
N2 -0.127 1.695 2.042
C3 -0.214 1.356 0.580
C4 -1.704 1.282 0.248
Si5 -2.037 0.822 -1.544
C6 0.513 0.059 0.366
C7 1.563 -0.013 -0.547
C8 2.222 -1.213 -0.788
C9 1.818 -2.334 -0.088
F10 2.446 -3.499 -0.313
C11 0.792 -2.298 0.839
C12 0.140 -1.093 1.061
H13 0.268 2.165 0.027
H14 -2.187 0.549 0.899
H15 -2.170 2.248 0.457
H16 -3.480 0.958 -1.816
H17 -1.288 1.736 -2.429
H18 -1.618 -0.564 -1.819
H19 1.868 0.878 -1.081
H20 3.033 -1.284 -1.497
H21 0.517 -3.198 1.369
H22 -0.660 -1.048 1.787